**Computed reaction enthalpies from bond strengths (isolated molecules, 298.15 K, bond dissociation enthalpies in kJ/mol, ±2 kJ/mol)**

C=C(CC#N)C1CO1 + water, O → C=C(O)CC#N + ethylene oxide, C1CO1
Broken: C-C in C=C(CC#N)C1CO1 445.8, O-H in water, O 496.4
Formed: C-O in C=C(O)CC#N 463.8, C-H in ethylene oxide, C1CO1 434.8
ΔH = 942.2 - 898.6 = 43.6 kJ/mol